# Geometry (calculated, isolated molecules, Å, at the energy minimum)

22
C8H9F2NO2
F -0.6942 -0.1449 1.4651
H 0.3893 -0.5027 -1.5910
N -1.5708 0.9400 -0.3992
H -1.0248 2.6209 -1.4952
C -0.7062 2.0641 -0.6172
C 2.2516 -2.8766 0.9311
C -0.8713 -0.1973 0.0848
C 1.5764 -0.7922 0.1344
H 3.2248 -2.8122 0.4525
O 2.5709 -0.2910 0.5851
H 1.2673 1.8078 0.1604
C -4.0848 1.2372 -0.0703
H -1.4111 -1.1156 -0.1237
C 0.6919 1.4554 -0.6917
H -5.1277 1.3649 0.0733
F -0.7762 2.9602 0.4378
C 0.4823 -0.0567 -0.6003
H 1.2130 1.7450 -1.5992
H 1.8778 -3.8931 0.9107
C -2.8965 1.0991 -0.2056
O 1.2900 -2.0983 0.2059
H 2.3282 -2.5140 1.9524
SMILES: C#CN1[C@@H](F)C[C@@H](C(=O)OC)[C@H]1F

34
C11H19N3O
C -1.0749 0.8518 -1.7024
C 0.6269 -2.5189 1.3759
H 1.6920 -1.6585 -0.7812
H -0.6303 0.9105 -2.6991
H 3.6464 1.0198 -3.2626
H -2.2827 -0.8754 -2.1579
H 1.0480 -2.8537 3.4278
H 0.4281 2.2534 -1.0620
O 1.1400 -3.4540 0.7805
H -2.5154 1.6385 0.3342
C -1.5201 -0.5817 -1.4368
H -1.6026 3.1638 0.3048
C 0.0114 1.2932 -0.7262
C -0.3187 -1.5138 -1.5359
H -0.0790 -0.5680 1.2572
C 0.1782 -2.6353 2.8120
H 1.5169 1.4738 1.3806
H 0.0793 -1.4897 -2.5536
H -0.3051 -1.7327 3.1798
C 2.0556 0.5859 -1.7063
N 1.1354 0.3399 -0.7534
N -0.4472 1.4069 0.6602
C 0.7919 -1.0819 -0.5830
H -1.9112 1.5483 -1.6922
H 0.2800 2.0453 2.5131
H -0.5069 -3.4756 2.8950
H 0.7800 3.0731 1.1542
C 2.8843 0.8151 -2.5544
H -1.9714 -0.6586 -0.4446
C -1.6798 2.1738 0.7769
C 0.5928 2.0373 1.4704
N 0.4352 -1.3075 0.8014
H -1.8953 2.3206 1.8331
H -0.5817 -2.5457 -1.3054
SMILES: C#CN1[C@H](N(C)C)CCC[C@@H]1NC(C)=O

33
C10H18N4O
H 0.5565 2.3699 -0.3436
N -0.0661 -1.6998 -1.9634
H -2.2329 -0.4354 1.3904
C -1.1297 0.1889 -1.0253
C -0.0859 1.8117 0.3341
C 1.1502 -1.4917 -1.1945
H -2.8977 1.2028 -1.1513
C -1.5758 2.1688 0.1082
H 4.3795 1.4473 -0.0276
H -0.1021 -2.6839 -2.1934
H 1.2396 -2.1569 -0.3308
C -1.3379 -1.2641 -1.3684
N -0.1444 -0.5918 1.1535
C 3.4458 0.9848 -0.2229
N 1.1922 -0.0870 -0.7487
H -0.7347 0.6723 -1.9288
H -2.0689 2.4523 1.0373
H 1.2194 0.3891 2.4837
N -2.2203 0.9515 -0.4449
H -1.3121 0.5824 2.5068
H -1.6536 3.0114 -0.5823
O 2.2376 -1.7785 -2.0023
C -1.3272 -0.3846 1.9818
H 0.2426 2.0242 1.3493
C 1.0284 -0.5889 2.0196
H 0.8555 -1.3091 2.8173
H -1.6188 -1.8276 -0.4753
H -1.3433 -1.1683 2.7380
H 2.1037 -1.2834 -2.8180
H 1.9238 -0.8849 1.4820
C 0.0016 0.3171 0.0002
C 2.3888 0.4495 -0.4572
H -2.1140 -1.3883 -2.1237
SMILES: C#CN1[C@H](O)NC[C@H]2NCC[C@@]21N(C)C